## Bond dissociation enthalpy by substituent, calculated (isolated molecules, 298.15 K, ±0.5 kcal/mol)

substituent      molecule           product                    bond dissociation enthalpy (kcal/mol)
aminomethyl      C=CCC(O)CCN        C=CC[C](O)CCN + [H]        90.7
acetoxy          C=CCC(O)COC(C)=O   C=CC[C](O)COC(C)=O + [H]   91.6
acetamido        C=CCC(O)CNC(C)=O   C=CC[C](O)CNC(C)=O + [H]   92.3
hydroxymethyl    C=CCC(O)CCO        C=CC[C](O)CCO + [H]        93.0
trifluoromethyl  C=CCC(O)CC(F)(F)F  C=CC[C](O)CC(F)(F)F + [H]  93.5